# Computed conformers (isolated molecules, atoms numbered as in the SMILES, hydrogens last, from a machine-learned potential, ±0.1 kcal/mol)

## COC[C@H](NOC(F)(F)F)C(=O)O

| conformer | shape | ΔE (kcal/mol) |
| --- | --- | --- |
| 1 | C1-O2-C3-C4 -178°; O2-C3-C4-N5 65°; C3-C4-N5-O6 172°; C4-N5-O6-C7 -119°; N5-O6-C7-F8 60° | 0.00 |
| 2 | C1-O2-C3-C4 -180°; O2-C3-C4-N5 -176°; C3-C4-N5-O6 89°; C4-N5-O6-C7 -134°; N5-O6-C7-F8 62°; hydrogen bond O13-H···O2 1.77 Å | 0.13 |
| 3 | C1-O2-C3-C4 -180°; O2-C3-C4-N5 63°; C3-C4-N5-O6 178°; C4-N5-O6-C7 -119°; N5-O6-C7-F8 179° | 0.66 |
| 4 | C1-O2-C3-C4 -180°; O2-C3-C4-N5 59°; C3-C4-N5-O6 56°; C4-N5-O6-C7 122°; N5-O6-C7-F8 -60° | 1.51 |
| 5 | C1-O2-C3-C4 175°; O2-C3-C4-N5 -56°; C3-C4-N5-O6 -55°; C4-N5-O6-C7 -131°; N5-O6-C7-F8 -60° | 1.89 |

## COC[C@H](NP(C)C)C(=O)O

| conformer | shape | ΔE (kcal/mol) |
| --- | --- | --- |
| 1 | C1-O2-C3-C4 172°; O2-C3-C4-N5 51°; C3-C4-N5-P6 100°; C4-N5-P6-C7 -92°; C3-C4-C9-O10 -45° | 0.00 |
| 2 | C1-O2-C3-C4 79°; O2-C3-C4-N5 44°; C3-C4-N5-P6 105°; C4-N5-P6-C7 -90°; C3-C4-C9-O10 -47°; hydrogen bond N5-H···O2 2.26 Å | 0.82 |
| 3 | C1-O2-C3-C4 -176°; O2-C3-C4-N5 -170°; C3-C4-N5-P6 110°; C4-N5-P6-C7 -58°; C3-C4-C9-O10 131°; hydrogen bond O11-H···O2 1.80 Å | 0.87 |
| 4 | C1-O2-C3-C4 180°; O2-C3-C4-N5 -58°; C3-C4-N5-P6 151°; C4-N5-P6-C7 175°; C3-C4-C9-O10 -72° | 1.37 |

## COC[C@H](N[S@](C)=O)C(=O)O

| conformer | shape | ΔE (kcal/mol) |
| --- | --- | --- |
| 1 | C1-O2-C3-C4 179°; O2-C3-C4-N5 -66°; C3-C4-N5-S6 140°; C4-N5-S6-C7 178°; C3-C4-C9-O10 -9°; hydrogen bond O11-H···O8 1.75 Å | 0.00 |
| 2 | C1-O2-C3-C4 180°; O2-C3-C4-N5 -53°; C3-C4-N5-S6 139°; C4-N5-S6-C7 178°; C3-C4-C9-O10 -16°; hydrogen bond N5-H···O2 2.15 Å; hydrogen bond O11-H···O8 1.73 Å | 1.39 |
| 3 | C1-O2-C3-C4 162°; O2-C3-C4-N5 -56°; C3-C4-N5-S6 -68°; C4-N5-S6-C7 -172°; C3-C4-C9-O10 -8° | 1.83 |
| 4 | C1-O2-C3-C4 -73°; O2-C3-C4-N5 -49°; C3-C4-N5-S6 138°; C4-N5-S6-C7 177°; C3-C4-C9-O10 -15°; hydrogen bond N5-H···O2 2.19 Å; hydrogen bond O11-H···O8 1.76 Å | 2.13 |
| 5 | C1-O2-C3-C4 176°; O2-C3-C4-N5 65°; C3-C4-N5-S6 81°; C4-N5-S6-C7 180°; C3-C4-C9-O10 -48° | 2.73 |